Bonds broken and formed, calculated (gas phase, 298.15 K, bond dissociation enthalpies in kJ/mol, from a machine-learned potential, ±2 kJ/mol):

CC(C)(C)COC(=O)NCCl + hydrogen chloride, Cl -> CC(C)(C)CCl + O=C(O)NCCl: ΔH -8 kJ/mol
  broken: C-O in CC(C)(C)COC(=O)NCCl 387, Cl-H in hydrogen chloride, Cl 431
  formed: C-Cl in CC(C)(C)CCl 360, O-H in O=C(O)NCCl 466

O=C(O)c1c[nH]c2cc(Br)ccc12 + water, O -> Oc1c[nH]c2cc(Br)ccc12 + formic acid, O=CO: ΔH 100 kJ/mol
  broken: C-C in O=C(O)c1c[nH]c2cc(Br)ccc12 488, O-H in water, O 496
  formed: C-O in Oc1c[nH]c2cc(Br)ccc12 472, C-H in formic acid, O=CO 412